# Isomers, calculated (gas phase, 298.15 K)

## C17H22N2O4S (±1 kcal/mol)

isomer	relative enthalpy (kcal/mol)
C=C[C@@H](C(N)=O)C(C)(C)OC(=O)c1ccc2c(c1)[C@](N)(O)CSC2	0.0
CC(=O)[C@@H]1CCSC[C@@H]1C(=O)OC[C@](C)(CC=O)c1ccnnc1	41.3
O=S(=O)(N[C@@]12CCCCC[C@H]1NCOC2)c1cc2ccccc2o1	46.4
CCO[C@@H]1COc2c(n[nH]c2C)[C@@H](Cc2cc(O)sc2CC=O)C1	60.8

## C8H13NS (±0.2 kcal/mol)

isomer	relative enthalpy (kcal/mol)
N#CC[C@H]1CC[C@H](S)CC1	0.0
N#CC[C@H]1CC[C@@H](S)CC1	1.7

## C11H18O4 (±0.2 kcal/mol)

isomer	relative enthalpy (kcal/mol)
CO[C@@H]1CC[C@@H](C(C)=O)[C@@H](OC(C)=O)C1	0.0
CO[C@@H]1CC[C@@H](C(C)=O)[C@H](OC(C)=O)C1	0.3
CO[C@@H]1CC[C@H](C(C)=O)[C@@H](OC(C)=O)C1	1.1
CO[C@@H]1CC[C@H](C(C)=O)[C@H](OC(C)=O)C1	1.7

## C16H24N2O4S (±0.3 kcal/mol)

isomer	relative enthalpy (kcal/mol)
C[C@@H](N[C@@H]1CCCC[C@H]1C(=O)c1sncc1CCO)[C@@]1(O)CO1	0.0
C[C@@H](N[C@@H]1CCCC[C@@H]1C(=O)c1sncc1CCO)[C@]1(O)CO1	3.2
C[C@@H](N[C@H]1CCCC[C@@H]1C(=O)c1sncc1CCO)[C@]1(O)CO1	3.9
C[C@@H](N[C@H]1CCCC[C@@H]1C(=O)c1sncc1CCO)[C@@]1(O)CO1	5.4

## C7H9FO2 (±0.2 kcal/mol)

isomer	relative enthalpy (kcal/mol)
C=CCC(=O)/C=C(\O)CF	0.0
C=CCC(=O)/C=C(/O)CF	7.0

## C14H11ClS (±0.3 kcal/mol)

isomer	relative enthalpy (kcal/mol)
Sc1cccc(/C=C/c2ccc(Cl)cc2)c1	0.0
Sc1cccc(/C=C\c2ccc(Cl)cc2)c1	2.5